Relaxed molecules: computed positions (bohr); atoms in the order of the SMILES, hydrogens last

atom x y z
C1 -0.588 4.857 -2.144
C2 1.818 4.126 -2.343
O3 2.862 1.907 -1.619
C4 1.193 0.083 -0.525
C5 0.564 0.886 2.121
C6 -1.461 0.236 3.484
C7 -3.544 -1.371 2.522
N8 -5.577 -1.528 4.093
O9 -3.471 -2.504 0.514
C10 2.587 -2.431 -0.553
C11 3.103 -3.348 -3.226
H12 -2.056 3.706 -1.326
H13 -1.090 6.701 -2.849
H14 3.240 5.340 -3.165
H15 -0.506 -0.077 -1.678
H16 1.973 2.091 2.992
H17 -1.628 0.938 5.400
H18 -7.108 -2.456 3.465
H19 -5.748 -0.398 5.601
H20 1.414 -3.790 0.455
H21 4.350 -2.213 0.497
H22 4.084 -5.157 -3.201
H23 4.261 -2.000 -4.260
H24 1.334 -3.601 -4.251

Bonds of each atom but hydrogen, with their lengths:
C1: C2 2.522, H12 2.037, H13 2.037
C2: C1 2.522, O3 2.557, H14 2.042
O3: C2 2.557, C4 2.704
C4: O3 2.704, C5 2.836, C10 2.875, H15 2.060
C5: C4 2.836, C6 2.526, H16 2.048
C6: C5 2.526, C7 2.801, H17 2.047
C7: C6 2.801, N8 2.574, O9 2.307
N8: C7 2.574, H18 1.897, H19 1.892
O9: C7 2.307
C10: C4 2.875, C11 2.873, H20 2.059, H21 2.064
C11: C10 2.873, H22 2.058, H23 2.056, H24 2.060

Double bonds: C1=C2, C5=C6, C7=O9

SMILES: C=CO[C@H](/C=C\C(N)=O)CC

atom x y z
C1 -2.262 5.087 -6.006
S2 -2.334 3.004 -3.333
O3 -3.248 4.499 -1.138
C4 1.057 2.766 -2.976
C5 1.682 1.423 -0.516
C6 0.763 -1.290 -0.361
Cl7 2.210 -3.157 -2.824
C8 1.316 -2.481 2.160
C9 0.175 -5.096 2.756
C10 -0.356 -4.150 5.468
C11 -0.131 -1.417 4.470
H12 -4.212 5.507 -6.494
H13 -1.271 6.810 -5.476
H14 -1.328 4.140 -7.577
H15 1.790 4.691 -2.959
H16 1.786 1.749 -4.611
H17 3.725 1.453 -0.229
H18 0.814 2.463 1.042
H19 -1.258 -1.398 -0.746
H20 3.351 -2.475 2.503
H21 1.376 -6.744 2.511
H22 -1.573 -5.375 1.703
H23 -2.127 -4.702 6.347
H24 1.198 -4.611 6.736
H25 -1.966 -0.668 3.901
H26 0.823 -0.025 5.643

Bonds of each atom but hydrogen, with their lengths:
C1: S2 3.390, H12 2.054, H13 2.057, H14 2.058
S2: C1 3.390, O3 2.809, C4 3.418
O3: S2 2.809
C4: S2 3.418, C5 2.872, H15 2.060, H16 2.059
C5: C4 2.872, C6 2.869, H17 2.063, H18 2.065
C6: C5 2.869, Cl7 3.413, C8 2.842, H19 2.060
Cl7: C6 3.413
C8: C6 2.842, C9 2.915, C11 2.926, H20 2.064
C9: C8 2.915, C10 2.921, H21 2.054, H22 2.060
C10: C9 2.921, C11 2.918, H23 2.053, H24 2.058
C11: C8 2.926, C10 2.918, H25 2.062, H26 2.055

Double bond: S2=O3

SMILES: C[S@](=O)CC[C@@H](Cl)C1CCC1